# Geometry, computed (gas phase, Å, at the energy minimum)

23
C7H13N3
C 0.8308 0.4398 -1.5468
H 0.8079 0.0636 -2.5539
C -0.3098 -2.3040 -1.3673
N 0.3332 0.6458 2.0106
H -2.5883 -1.8988 0.1326
H 1.9566 2.1839 -1.9049
H -0.5810 0.2427 2.1421
C -0.5208 -1.3243 -0.2199
H -2.3832 -0.5552 -0.9996
C 1.3574 1.8702 0.0997
H 0.2033 2.6226 2.3147
N 1.4702 1.6077 -1.2476
C -2.0096 -0.9982 -0.0758
H -0.6538 -1.8724 -2.3089
H -2.1952 -0.2836 0.7266
H 0.7420 -2.5639 -1.4755
H -0.1886 -1.8081 0.7044
H 1.4128 1.8717 3.1170
H 1.8250 2.7288 0.5448
N 0.4426 1.7871 2.8444
C 0.2926 -0.0759 -0.3903
C 0.6326 0.8397 0.6524
H -0.8766 -3.2193 -1.1988

Structure: CC(C)c1c[nH]cc1NN

20
C6H13N
H -2.9964 0.4407 -1.6755
C 1.1776 -0.1681 -0.6547
C 1.8458 -0.5588 0.6619
C -2.5419 0.2217 -0.7080
C 3.3538 -0.3658 0.6155
H 1.6035 -0.7749 -1.4598
H -4.2721 0.8613 0.4130
C -3.2042 1.0686 0.3647
H 1.4181 0.0395 1.4689
H 3.8209 -0.6452 1.5584
H -3.0618 2.1257 0.1494
N -1.1304 0.5541 -0.8034
H 3.7992 -0.9730 -0.1730
C -0.2993 -0.3847 -0.6154
H 1.6131 -1.6020 0.8898
H 3.6036 0.6755 0.4125
H 1.3693 0.8788 -0.8889
H -0.6404 -1.4061 -0.3946
H -2.7677 0.8588 1.3404
H -2.6907 -0.8462 -0.5012

Structure: CCC/C=N/CC

20
C6H13N
N -1.4447 0.8503 -0.0648
C 0.7260 0.1383 1.0001
H 0.3711 -3.3292 0.9119
C -0.3490 2.1575 -1.8091
H -0.0940 0.0365 -1.5016
H -1.6877 0.5017 -2.0772
H 1.8977 -1.5139 1.7181
H 0.3189 -1.3858 2.4625
H -0.0178 2.1536 -2.8465
C 0.2986 -2.3160 0.5202
H 1.2358 0.8106 1.6941
C -0.8796 0.7905 -1.4065
H -0.7492 -2.1163 0.2951
H -1.2020 0.6408 1.9108
C 0.8485 -1.2998 1.5107
C -0.7138 0.5710 0.9373
H 0.8529 -2.2796 -0.4183
H -1.1263 2.9107 -1.6937
H 0.4931 2.4427 -1.1785
H 1.2214 0.2365 0.0352

Structure: CCC/C=N\CC

22
C10H11N
H 1.8826 -1.2241 0.3631
C -1.2965 1.2839 -0.3832
H -3.0766 0.1343 -0.0641
H 1.8759 1.3814 -0.0386
H -0.4144 -1.1071 1.0858
H -1.9413 -1.9458 -0.5788
C 1.0942 -1.4229 -0.3639
C -2.2777 0.2249 -0.8048
H 1.9509 0.3014 4.0300
H 0.7958 2.5800 0.6467
C 1.0171 1.5132 0.6259
H -2.7519 0.4408 -1.7615
C -1.4047 -1.0406 -0.8571
C -0.2137 -0.7511 0.0702
C -0.1643 0.7598 0.0876
H -1.5115 2.3433 -0.4185
C 1.6854 0.6453 3.0613
C 1.5460 -0.9515 -1.6737
H -1.0324 -1.1690 -1.8752
C 1.3918 1.0589 1.9677
N 1.8838 -0.5513 -2.7047
H 0.9617 -2.5037 -0.4144

Structure: C#CCC1=CCC[C@H]1CC#N

37
C12H22O2S
C 0.2068 -0.5646 2.9219
H -3.0665 0.1223 0.0341
H 1.2462 1.9263 -1.5409
H -1.6704 -2.0888 0.4707
H -0.0324 -1.4270 3.5427
S 0.9454 -2.5410 -1.0643
H 2.8481 0.6545 -1.2841
C 0.0416 0.1546 -0.9885
O 2.3782 0.1581 0.6574
H 1.3658 -0.6829 -2.4467
C -1.4003 -0.2230 -1.3394
H -1.5836 -1.2765 -1.1666
C -0.0044 0.3934 0.5578
C -1.4141 -1.6756 1.4393
H 0.6936 -1.5779 1.1392
C -0.0954 -0.8970 1.4531
H -1.3204 -2.5157 2.1273
C 2.5015 -0.2104 -0.7059
H 1.3354 -2.9446 -2.2773
C -2.2412 0.6809 -0.4022
H 1.4602 1.9994 0.3583
C -1.2878 1.2202 0.7018
H 0.3924 1.9983 -3.6324
C 0.2776 1.4834 -1.7564
H -0.3971 0.2723 3.2799
C 1.3147 1.0712 0.9170
H -1.7226 1.1256 1.6960
H 1.3865 1.3247 1.9695
H -2.6832 1.5066 -0.9590
H -0.4930 2.2069 -1.4858
H 3.2800 -0.9685 -0.7365
C 1.2195 -0.7543 -1.3711
H 1.2555 -0.3304 3.0858
H -1.6100 -0.0294 -2.3885
H -1.0842 2.2820 0.5528
H -2.2458 -1.0645 1.7925
O 0.2035 1.1913 -3.1516

Structure: CC(C)[C@]12CCC[C@]1(CO)[C@H](S)COC2

37
C12H22O2S
H 1.9286 1.8558 -1.1138
C -1.7260 0.4336 -0.2848
H 0.2344 1.6489 -1.5503
C 0.9348 0.1306 -0.1859
C 0.9693 -1.0595 -1.1503
H 2.3388 -1.0684 0.9937
H 0.2538 1.2443 2.3579
H 3.5338 0.2839 -0.4857
O 3.3090 0.6414 0.3799
S 2.5546 -1.3547 -2.0086
O -0.6263 -2.2281 0.3362
C -0.2746 1.4266 1.4233
H 1.3752 -2.6859 0.2222
H -2.9060 0.5303 1.5687
H 3.1557 -2.0335 -1.0211
H 0.3721 -3.1365 -1.1588
C -0.5556 -1.1818 1.3032
H -1.8861 -1.3056 -1.5984
H 1.8972 0.4291 1.7723
H 0.2918 -0.8899 -1.9785
H -1.7066 1.5105 -0.4708
H -0.0671 3.2493 0.2042
C -0.4358 0.1463 0.5783
C 0.5276 2.3848 0.4939
H 1.4123 2.7594 1.0060
H -1.2462 0.1399 -2.4084
C -1.9411 -0.2205 -1.6524
H -3.1883 -0.9129 0.5906
H -3.8424 0.6377 0.0822
H -2.9413 0.0444 -1.9995
H 0.2985 -1.3437 1.9710
C 0.5562 -2.3525 -0.4270
C -2.9827 0.1571 0.5479
C 2.1285 -0.0123 0.8092
C 0.9555 1.5534 -0.7387
H -1.2417 1.8452 1.6938
H -1.4601 -1.2668 1.8985

Structure: CC(C)[C@]12CCC[C@]1(CO)[C@@H](S)COC2